# Calculated conformers (isolated molecules, atoms numbered as in the SMILES, hydrogens last, machine-learned potential, ±0.4 kJ/mol)

## CC(C)/C=C/COc1ccccc1

conformer,shape,ΔE (kJ/mol)
1,C1-C2-C4-C5 -119°; C4-C5-C6-O7 -121°; C5-C6-O7-C8 -177°; C6-O7-C8-C9 178°,0.0
2,C1-C2-C4-C5 121°; C4-C5-C6-O7 -2°; C5-C6-O7-C8 -81°; C6-O7-C8-C9 7°,0.3
3,C1-C2-C4-C5 3°; C4-C5-C6-O7 124°; C5-C6-O7-C8 178°; C6-O7-C8-C9 -178°,1.0
4,C1-C2-C4-C5 -125°; C4-C5-C6-O7 -125°; C5-C6-O7-C8 -177°; C6-O7-C8-C9 -4°,1.1
5,C1-C2-C4-C5 -119°; C4-C5-C6-O7 0°; C5-C6-O7-C8 -180°; C6-O7-C8-C9 180°,1.2

## CC(C)/C=C\COc1ccccc1

conformer,shape,ΔE (kJ/mol)
1,C1-C2-C4-C5 -111°; C4-C5-C6-O7 -134°; C5-C6-O7-C8 75°; C6-O7-C8-C9 -177°,0.0
2,C1-C2-C4-C5 -115°; C4-C5-C6-O7 128°; C5-C6-O7-C8 178°; C6-O7-C8-C9 -180°,1.5
3,C1-C2-C4-C5 -116°; C4-C5-C6-O7 110°; C5-C6-O7-C8 179°; C6-O7-C8-C9 -1°,1.8
4,C1-C2-C4-C5 -129°; C4-C5-C6-O7 -69°; C5-C6-O7-C8 178°; C6-O7-C8-C9 -178°,2.1
5,C1-C2-C4-C5 -124°; C4-C5-C6-O7 -81°; C5-C6-O7-C8 179°; C6-O7-C8-C9 -179°,2.4

## CNc1nc(C)c(F)[nH]1

conformer,shape,ΔE (kJ/mol)
1,C1-N2-C3-N4 -5°,0.0
2,C1-N2-C3-N4 -139°,2.9

## CC(=O)NCC(=O)NCS

conformer,shape,ΔE (kJ/mol)
1,C1-C2-N4-C5 -176°; C2-N4-C5-C6 81°; N4-C5-C6-O7 103°; C5-C6-N8-C9 168°; C6-N8-C9-S10 -72°; hydrogen bond N8-H···O3 2.01 Å,0.0
2,C1-C2-N4-C5 -176°; C2-N4-C5-C6 -82°; N4-C5-C6-O7 -123°; C5-C6-N8-C9 175°; C6-N8-C9-S10 -75°; hydrogen bond N8-H···O3 2.00 Å,3.0
3,C1-C2-N4-C5 -177°; C2-N4-C5-C6 81°; N4-C5-C6-O7 101°; C5-C6-N8-C9 164°; C6-N8-C9-S10 -85°; hydrogen bond N8-H···O3 2.01 Å,4.7
4,C1-C2-N4-C5 -180°; C2-N4-C5-C6 -178°; N4-C5-C6-O7 -3°; C5-C6-N8-C9 172°; C6-N8-C9-S10 -76°,8.3
5,C1-C2-N4-C5 172°; C2-N4-C5-C6 -79°; N4-C5-C6-O7 -32°; C5-C6-N8-C9 -178°; C6-N8-C9-S10 78°,13.9

## NS(=O)(=O)[C@H]1CC[C@H]2NCCC[C@@H]21

conformer,shape,ΔE (kJ/mol)
1,H14-N1-S2-O3 -4°; N1-S2-C5-C6 62°; C7 on C8 equatorial; C5 on C13 equatorial,0.0
2,H14-N1-S2-O3 -129°; N1-S2-C5-C6 -180°; C7 on C8 equatorial; C5 on C13 equatorial,2.6
3,H14-N1-S2-O3 5°; N1-S2-C5-C6 -56°,25.6
4,H14-N1-S2-O3 126°; N1-S2-C5-C6 64°,26.0

## NS(=O)(=O)[C@H]1CC[C@@H]2NCCC[C@H]12

conformer,shape,ΔE (kJ/mol)
1,H14-N1-S2-O3 129°; N1-S2-C5-C6 -57°; C7 on C8 equatorial; C5 on C13 axial,0.0
2,H14-N1-S2-O3 4°; N1-S2-C5-C6 -178°; C7 on C8 equatorial; C5 on C13 axial,1.7
3,H14-N1-S2-O3 -130°; N1-S2-C5-C6 59°; C7 on C8 axial; C5 on C13 equatorial,3.0
4,H14-N1-S2-O3 -126°; N1-S2-C5-C6 177°; C7 on C8 axial; C5 on C13 equatorial,3.8
5,H14-N1-S2-O3 -122°; N1-S2-C5-C6 -178°,10.3